Computed isomers (isolated molecules, 298.15 K, machine-learned potential, ±0.2 kcal/mol)

C5H11NO2Si:

| isomer | relative enthalpy (kcal/mol) |
| --- | --- |
| CC(=O)CC/C([SiH3])=N\O | 0.0 |
| CC(=O)CC/C([SiH3])=N/O | 0.3 |

C11H10ClF2N5O2:

| isomer | relative enthalpy (kcal/mol) |
| --- | --- |
| N#C[C@@]1(C(F)F)[C@@H](NC(=O)Nc2cnccn2)CO[C@H]1Cl | 0.0 |
| N#C[C@@]1(C(F)F)[C@H](NC(=O)Nc2cnccn2)CO[C@@H]1Cl | 1.8 |
| N#C[C@]1(C(F)F)[C@@H](NC(=O)Nc2cnccn2)CO[C@@H]1Cl | 2.8 |
| N#C[C@@]1(C(F)F)[C@@H](NC(=O)Nc2cnccn2)CO[C@@H]1Cl | 3.8 |

C7H10BNO4:

| isomer | relative enthalpy (kcal/mol) |
| --- | --- |
| O=C1NC(=O)[C@@H](C2CC2)[C@@H]1B(O)O | 0.0 |
| O=C1NC(=O)[C@@H](C2CC2)[C@H]1B(O)O | 1.6 |

C14H24:

| isomer | relative enthalpy (kcal/mol) |
| --- | --- |
| C1CC[C@@H]2[C@@H](C1)CC[C@@H]1CCCC[C@H]12 | 0.0 |
| C1CC[C@@H]2[C@@H](C1)CC[C@@H]1CCCC[C@@H]12 | 2.6 |
| C1CC[C@@H]2[C@@H](C1)CC[C@H]1CCCC[C@@H]12 | 8.7 |
| C1CC[C@@H]2[C@H](C1)CC[C@@H]1CCCC[C@@H]12 | 13.9 |

C14H26:

| isomer | relative enthalpy (kcal/mol) |
| --- | --- |
| CC(C)(C)[C@@H]1CCC[C@@H]2CCC[C@H]2C1 | 0.0 |
| CC(C)(C)[C@@H]1CCC[C@@H]2CCC[C@@H]2C1 | 0.1 |
| CC(C)(C)[C@@H]1CCC[C@H]2CCC[C@@H]2C1 | 1.2 |
| CC(C)(C)[C@@H]1CCC[C@H]2CCC[C@H]2C1 | 2.2 |

C14H19N5S2Si:

| isomer | relative enthalpy (kcal/mol) |
| --- | --- |
| C[Si](C)(C)[C@@]1(CN)Cc2nncc(/C=N/c3cscn3)c2S1 | 0.0 |
| C[Si](C)(C)[C@@]1(CN)Cc2nncc(/C=N\c3cscn3)c2S1 | 7.8 |